## Bond strengths of c1ccc(CCC2CO2)cc1, calculated (gas phase, 298.15 K, from a machine-learned potential, ±0.5 kcal/mol)

bond,radicals formed,bond dissociation enthalpy (kcal/mol)
C-H,[c]1ccc(CCC2CO2)cc1 + [H] (hydrogen atom),112.9
C-H,[c]1cccc(CCC2CO2)c1 + [H] (hydrogen atom),112.5
C-H,[c]1ccccc1CCC1CO1 + [H] (hydrogen atom),112.4
C-H,[CH]1OC1CCc1ccccc1 + [H] (hydrogen atom),103.7
C-C,[c]1ccccc1 (phenyl radical) + [CH2]CC1CO1,103.3
C-H,c1ccc(CC[C]2CO2)cc1 + [H] (hydrogen atom),102.7
C-H,[CH](Cc1ccccc1)C1CO1 + [H] (hydrogen atom),98.0
C-C,[CH2]Cc1ccccc1 + [CH]1CO1,97.1
C-H,[CH](CC1CO1)c1ccccc1 + [H] (hydrogen atom),88.8
C-C,[CH2]c1ccccc1 (benzyl radical) + [CH2]C1CO1,75.8